**Bond dissociation enthalpies, calculated (isolated molecules, 298.15 K, from a machine-learned potential, ±0.6 kcal/mol)**

**Brc1cc(-c2ccccc2)on1**

bond	radicals formed	bond dissociation enthalpy (kcal/mol)
C-Br	bromine atom ([Br]) + [c]1cc(-c2ccccc2)on1	83.4
C-H	Brc1cc(-c2c[c]ccc2)on1 + hydrogen atom ([H])	113.1
C-H	Brc1cc(-c2cc[c]cc2)on1 + hydrogen atom ([H])	113.2
C-H	Brc1cc(-c2[c]cccc2)on1 + hydrogen atom ([H])	114.2
C-H	Brc1[c]c(-c2ccccc2)on1 + hydrogen atom ([H])	122.2
C-C	Brc1c[c]on1 + phenyl radical ([c]1ccccc1)	126.7

**c1ccc(-c2ccc3cc(C4CC4)oc3c2)cc1**

bond	radicals formed	bond dissociation enthalpy (kcal/mol)
C-H	c1ccc(-c2ccc3cc([C]4CC4)oc3c2)cc1 + hydrogen atom ([H])	95.8
C-H	[CH]1CC1c1cc2ccc(-c3ccccc3)cc2o1 + hydrogen atom ([H])	108.8
C-H	[c]1ccccc1-c1ccc2cc(C3CC3)oc2c1 + hydrogen atom ([H])	112.4
C-H	[c]1cccc(-c2ccc3cc(C4CC4)oc3c2)c1 + hydrogen atom ([H])	112.5
C-H	[c]1cc2cc(C3CC3)oc2cc1-c1ccccc1 + hydrogen atom ([H])	112.9
C-H	[c]1ccc(-c2ccc3cc(C4CC4)oc3c2)cc1 + hydrogen atom ([H])	112.9
C-H	[c]1cc(-c2ccccc2)cc2oc(C3CC3)cc12 + hydrogen atom ([H])	113.3
C-H	[c]1c(-c2ccccc2)ccc2cc(C3CC3)oc12 + hydrogen atom ([H])	114.8
C-C	phenyl radical ([c]1ccccc1) + [c]1ccc2cc(C3CC3)oc2c1	119.1
C-H	[c]1c(C2CC2)oc2cc(-c3ccccc3)ccc12 + hydrogen atom ([H])	120.2
C-C	[c]1cc2ccc(-c3ccccc3)cc2o1 + [CH]1CC1	122.6

**CC(=O)NCC=Cc1cccc([N+](=O)[O-])c1**

bond	radicals formed	bond dissociation enthalpy (kcal/mol)
C-N	CC(=O)NCC=Cc1c[c]ccc1 + O=[N+][O-]	73.6
C-H	CC(=O)N[CH]C=Cc1cccc([N+](=O)[O-])c1 + hydrogen atom ([H])	75.6
C-N	CC([NH])=O + [CH2]C=Cc1cccc([N+](=O)[O-])c1	76.5
C-C	methyl radical ([CH3]) + O=[C]NCC=Cc1cccc([N+](=O)[O-])c1	88.7
C-C	[CH2]NC(C)=O + [CH]=Cc1cccc([N+](=O)[O-])c1	94.6
C-N	acetyl radical (C[C]=O) + [NH]CC=Cc1cccc([N+](=O)[O-])c1	96.1
C-H	[CH2]C(=O)NCC=Cc1cccc([N+](=O)[O-])c1 + hydrogen atom ([H])	98.5
C-H	CC(=O)NCC=[C]c1cccc([N+](=O)[O-])c1 + hydrogen atom ([H])	104.2
N-H	CC(=O)[N]CC=Cc1cccc([N+](=O)[O-])c1 + hydrogen atom ([H])	108.3
C-H	CC(=O)NC[C]=Cc1cccc([N+](=O)[O-])c1 + hydrogen atom ([H])	109.7
C-H	CC(=O)NCC=Cc1[c]ccc([N+](=O)[O-])c1 + hydrogen atom ([H])	112.9
C-H	CC(=O)NCC=Cc1c[c]cc([N+](=O)[O-])c1 + hydrogen atom ([H])	113.4
C-H	CC(=O)NCC=Cc1[c]c([N+](=O)[O-])ccc1 + hydrogen atom ([H])	115.7
C-H	CC(=O)NCC=Cc1cc[c]c([N+](=O)[O-])c1 + hydrogen atom ([H])	115.9
C-C	[CH]=CCNC(C)=O + O=[N+]([O-])c1c[c]ccc1	117.6

**CSc1ccc([N+](=O)[O-])[nH]1**

bond	radicals formed	bond dissociation enthalpy (kcal/mol)
C-S	methyl radical ([CH3]) + O=[N+]([O-])c1ccc([S])[nH]1	61.1
C-N	CSc1cc[c][nH]1 + O=[N+][O-]	80.0
N-H	CSC1=CC=C([N+](=O)[O-])[N]1 + hydrogen atom ([H])	89.5
C-S	C[S] + O=[N+]([O-])c1cc[c][nH]1	93.8
C-H	[CH2]Sc1ccc([N+](=O)[O-])[nH]1 + hydrogen atom ([H])	95.1
C-H	CSc1[c]cc([N+](=O)[O-])[nH]1 + hydrogen atom ([H])	120.4
C-H	CSc1c[c]c([N+](=O)[O-])[nH]1 + hydrogen atom ([H])	121.3

**CC(C)(C)C(N)C(=O)NC[N+](=O)[O-]**

bond	radicals formed	bond dissociation enthalpy (kcal/mol)
C-N	[CH2]NC(=O)C(N)C(C)(C)C + O=[N+][O-]	55.7
C-C	tert-butyl radical (C[C](C)C) + N[CH]C(=O)NC[N+](=O)[O-]	68.7
C-N	CC(C)(C)[CH]C(=O)NC[N+](=O)[O-] + amino radical ([NH2])	82.6
C-H	CC(C)(C)[C](N)C(=O)NC[N+](=O)[O-] + hydrogen atom ([H])	85.1
C-C	methyl radical ([CH3]) + C[C](C)C(N)C(=O)NC[N+](=O)[O-]	85.4
C-C	CC(C)(C)[CH]N + O=[C]NC[N+](=O)[O-]	85.6
C-H	CC(C)(C)C(N)C(=O)N[CH][N+](=O)[O-] + hydrogen atom ([H])	89.0
C-N	CC(C)(C)C(N)[C]=O + [NH]C[N+](=O)[O-]	97.3
C-N	CC(C)(C)C(N)C([NH])=O + [CH2][N+](=O)[O-]	99.0
N-H	CC(C)(C)C([NH])C(=O)NC[N+](=O)[O-] + hydrogen atom ([H])	100.4
C-H	[CH2]C(C)(C)C(N)C(=O)NC[N+](=O)[O-] + hydrogen atom ([H])	103.0
N-H	CC(C)(C)C(N)C(=O)[N]C[N+](=O)[O-] + hydrogen atom ([H])	113.2

**O=[N+]([O-])c1ccc(-c2cc(Br)on2)cc1**

bond	radicals formed	bond dissociation enthalpy (kcal/mol)
C-N	O=[N+][O-] + Brc1cc(-c2cc[c]cc2)no1	73.0
C-Br	O=[N+]([O-])c1ccc(-c2c[c]on2)cc1 + bromine atom ([Br])	84.7
C-H	O=[N+]([O-])c1c[c]c(-c2cc(Br)on2)cc1 + hydrogen atom ([H])	113.3
C-H	O=[N+]([O-])c1[c]cc(-c2cc(Br)on2)cc1 + hydrogen atom ([H])	115.9
C-H	O=[N+]([O-])c1ccc(-c2[c]c(Br)on2)cc1 + hydrogen atom ([H])	121.9
C-C	O=[N+]([O-])c1cc[c]cc1 + Brc1c[c]no1	123.1

**N#CCC[SiH2]C1CC1**

bond	radicals formed	bond dissociation enthalpy (kcal/mol)
C-C	[CH2]C#N + [CH2][SiH2]C1CC1	80.3
C-Si	[CH2]CC#N + [SiH2]C1CC1	88.3
C-H	N#C[CH]C[SiH2]C1CC1 + hydrogen atom ([H])	89.5
Si-H	N#CCC[SiH]C1CC1 + hydrogen atom ([H])	93.1
C-Si	N#CCC[SiH2] + [CH]1CC1	98.0
C-H	N#CC[CH][SiH2]C1CC1 + hydrogen atom ([H])	98.8
C-H	N#CCC[SiH2][C]1CC1 + hydrogen atom ([H])	102.6
C-H	N#CCC[SiH2]C1[CH]C1 + hydrogen atom ([H])	108.0
C-C	[C]#N + [CH2]C[SiH2]C1CC1	118.6

**O=[N+]([O-])c1ccc(-c2ccno2)cc1**

bond	radicals formed	bond dissociation enthalpy (kcal/mol)
C-N	O=[N+][O-] + [c]1ccc(-c2ccno2)cc1	73.1
C-H	O=[N+]([O-])c1c[c]c(-c2ccno2)cc1 + hydrogen atom ([H])	113.7
C-H	O=[N+]([O-])c1[c]cc(-c2ccno2)cc1 + hydrogen atom ([H])	115.9
C-H	O=[N+]([O-])c1ccc(-c2c[c]no2)cc1 + hydrogen atom ([H])	117.4
C-H	O=[N+]([O-])c1ccc(-c2[c]cno2)cc1 + hydrogen atom ([H])	121.2
C-C	O=[N+]([O-])c1cc[c]cc1 + [c]1ccno1	126.2